# Conformers, computed (gas phase, atoms numbered as in the SMILES, hydrogens last, ±0.4 kJ/mol)

## NN[C@@H]1CC[C@@]2(OCc3ccc4ccccc4c3)COC[C@H]12

conformer,shape,ΔE (kJ/mol)
1,H23-N1-N2-C3 149°; N1-N2-C3-C4 -174°; C5-C6-O7-C8 76°; C6-O7-C8-C9 -167°; O7-C8-C9-C10 59°; hydrogen bond N2-H···O7 2.20 Å,0.00
2,H23-N1-N2-C3 33°; N1-N2-C3-C4 -59°; C5-C6-O7-C8 66°; C6-O7-C8-C9 -100°; O7-C8-C9-C10 -46°; hydrogen bond N2-H···O7 2.15 Å,0.05
3,H23-N1-N2-C3 -95°; N1-N2-C3-C4 -175°; C5-C6-O7-C8 79°; C6-O7-C8-C9 -163°; O7-C8-C9-C10 -117°; hydrogen bond N2-H···O7 2.20 Å,2.87
4,H23-N1-N2-C3 88°; N1-N2-C3-C4 -64°; C5-C6-O7-C8 56°; C6-O7-C8-C9 69°; O7-C8-C9-C10 61°; hydrogen bond N2-H···O7 2.21 Å,7.74
5,H23-N1-N2-C3 -83°; N1-N2-C3-C4 -64°; C5-C6-O7-C8 137°; C6-O7-C8-C9 -78°; O7-C8-C9-C10 152°; hydrogen bond N2-H···O7 2.18 Å,10.12

## NN[C@@H]1CC[C@@H]2[C@@H](C1)[C@@H](B(O)O)CC[C@H]2C(F)(F)F

conformer,shape,ΔE (kJ/mol)
1,H20-N1-N2-C3 153°; N1-N2-C3-C4 -179°; C7-C9-B10-O11 29°; C9-B10-O11-H33 178°; C9-B10-O12-H34 3°; N2 on C3 equatorial; C15 on C6 equatorial; C9 on C7 equatorial; C5 on C6 equatorial; C8 on C7 equatorial; B10 on C9 axial; C16 on C15 equatorial,0.00
2,H20-N1-N2-C3 -90°; N1-N2-C3-C4 -179°; C7-C9-B10-O11 68°; C9-B10-O11-H33 179°; C9-B10-O12-H34 0°; N2 on C3 equatorial; C15 on C6 equatorial; C9 on C7 equatorial; C5 on C6 equatorial; C8 on C7 equatorial; B10 on C9 axial; C16 on C15 equatorial,0.18
3,H20-N1-N2-C3 -88°; N1-N2-C3-C4 -71°; C7-C9-B10-O11 66°; C9-B10-O11-H33 180°; C9-B10-O12-H34 1°; N2 on C3 equatorial; C15 on C6 equatorial; C9 on C7 equatorial; C5 on C6 equatorial; C8 on C7 equatorial; B10 on C9 axial; C16 on C15 equatorial,0.28
4,H20-N1-N2-C3 154°; N1-N2-C3-C4 -71°; C7-C9-B10-O11 62°; C9-B10-O11-H33 180°; C9-B10-O12-H34 -179°; N2 on C3 equatorial; C15 on C6 equatorial; C9 on C7 equatorial; C5 on C6 equatorial; C8 on C7 equatorial; B10 on C9 axial; C16 on C15 equatorial,10.33
5,H20-N1-N2-C3 31°; N1-N2-C3-C4 66°; C7-C9-B10-O11 8°; C9-B10-O11-H33 179°; C9-B10-O12-H34 -179°; N2 on C3 equatorial; C15 on C6 equatorial; C9 on C7 equatorial; C5 on C6 equatorial; C8 on C7 equatorial; B10 on C9 axial; C16 on C15 equatorial,13.31

## NN[C@@H]1CC[C@@H]2[C@H](C1)[C@@H](B(O)O)CC[C@H]2C(F)(F)F

conformer,shape,ΔE (kJ/mol)
1,H20-N1-N2-C3 89°; N1-N2-C3-C4 -168°; C7-C9-B10-O11 -131°; C9-B10-O11-H33 4°; C9-B10-O12-H34 179°; N2 on C3 equatorial; C15 on C6 equatorial; C9 on C7 axial; C5 on C6 axial; C8 on C7 equatorial; B10 on C9 equatorial; C16 on C15 axial,0.00
2,H20-N1-N2-C3 91°; N1-N2-C3-C4 68°; C7-C9-B10-O11 56°; C9-B10-O11-H33 179°; C9-B10-O12-H34 0°; N2 on C3 equatorial; C15 on C6 equatorial; C9 on C7 axial; C5 on C6 axial; C8 on C7 equatorial; B10 on C9 equatorial; C16 on C15 axial,2.37
3,H20-N1-N2-C3 -85°; N1-N2-C3-C4 -62°; C7-C9-B10-O11 56°; C9-B10-O11-H33 179°; C9-B10-O12-H34 -179°; N2 on C3 equatorial; C15 on C6 equatorial; C9 on C7 axial; C5 on C6 axial; C8 on C7 equatorial; B10 on C9 equatorial; C16 on C15 axial,9.41
4,H20-N1-N2-C3 -86°; N1-N2-C3-C4 67°; C7-C9-B10-O11 63°; C9-B10-O11-H33 1°; C9-B10-O12-H34 -1°; N2 on C3 equatorial; C15 on C6 equatorial; C9 on C7 axial; C5 on C6 axial; C8 on C7 equatorial; B10 on C9 equatorial; C16 on C15 axial,12.52
5,H20-N1-N2-C3 85°; N1-N2-C3-C4 -169°; C7-C9-B10-O11 -111°; C9-B10-O11-H33 176°; C9-B10-O12-H34 -177°,19.73

## NN[C@@H]1CC[C@@H]2[C@H](C1)[C@H](B(O)O)CC[C@@H]2C(F)(F)F

conformer,shape,ΔE (kJ/mol)
1,H20-N1-N2-C3 72°; N1-N2-C3-C4 168°; C7-C9-B10-O11 17°; C9-B10-O11-H33 -11°; C9-B10-O12-H34 -177°; N2 on C3 axial; C15 on C6 axial; C9 on C7 equatorial; C5 on C6 equatorial; C8 on C7 axial; B10 on C9 equatorial; C16 on C15 axial,0.00
2,H20-N1-N2-C3 -30°; N1-N2-C3-C4 -73°; C7-C9-B10-O11 80°; C9-B10-O11-H33 1°; C9-B10-O12-H34 180°,14.71
3,H20-N1-N2-C3 86°; N1-N2-C3-C4 -169°; C7-C9-B10-O11 63°; C9-B10-O11-H33 -177°; C9-B10-O12-H34 179°; N2 on C3 axial; C15 on C6 axial; C9 on C7 equatorial; C5 on C6 equatorial; C8 on C7 axial; B10 on C9 equatorial; C16 on C15 axial,24.75
4,H20-N1-N2-C3 -84°; N1-N2-C3-C4 -61°; C7-C9-B10-O11 62°; C9-B10-O11-H33 -177°; C9-B10-O12-H34 180°; N2 on C3 axial; C15 on C6 axial; C9 on C7 equatorial; C5 on C6 equatorial; C8 on C7 axial; B10 on C9 equatorial; C16 on C15 axial,29.05
5,H20-N1-N2-C3 -158°; N1-N2-C3-C4 -165°; C7-C9-B10-O11 60°; C9-B10-O11-H33 -178°; C9-B10-O12-H34 180°,29.74